# Computed conformers (gas phase, atoms numbered as in the SMILES, hydrogens last, ±0.4 kJ/mol)

## CC(=O)NCOC(=O)/C=C/c1ccc(N)cc1

conformer,shape,energy above the lowest (kJ/mol)
1,C1-C2-N4-C5 173°; C2-N4-C5-O6 -93°; N4-C5-O6-C7 -68°; C5-O6-C7-O8 1°; O6-C7-C9-C10 -180°,0.0
2,C1-C2-N4-C5 -173°; C2-N4-C5-O6 92°; N4-C5-O6-C7 68°; C5-O6-C7-O8 -1°; O6-C7-C9-C10 180°,0.0
3,C1-C2-N4-C5 -171°; C2-N4-C5-O6 89°; N4-C5-O6-C7 69°; C5-O6-C7-O8 -1°; O6-C7-C9-C10 -179°,0.1
4,C1-C2-N4-C5 172°; C2-N4-C5-O6 -90°; N4-C5-O6-C7 -69°; C5-O6-C7-O8 1°; O6-C7-C9-C10 -2°,1.6
5,C1-C2-N4-C5 171°; C2-N4-C5-O6 -85°; N4-C5-O6-C7 -180°; C5-O6-C7-O8 3°; O6-C7-C9-C10 180°,13.2

## CC(=O)NCOC(=O)/C=C\c1ccc(N)cc1

conformer,shape,energy above the lowest (kJ/mol)
1,C1-C2-N4-C5 -172°; C2-N4-C5-O6 92°; N4-C5-O6-C7 69°; C5-O6-C7-O8 -1°; O6-C7-C9-C10 -178°,0.0
2,C1-C2-N4-C5 -174°; C2-N4-C5-O6 90°; N4-C5-O6-C7 69°; C5-O6-C7-O8 -1°; O6-C7-C9-C10 -180°,0.2
3,C1-C2-N4-C5 -166°; C2-N4-C5-O6 82°; N4-C5-O6-C7 -172°; C5-O6-C7-O8 -6°; O6-C7-C9-C10 -27°,7.5
4,C1-C2-N4-C5 -174°; C2-N4-C5-O6 88°; N4-C5-O6-C7 64°; C5-O6-C7-O8 2°; O6-C7-C9-C10 128°,7.9
5,C1-C2-N4-C5 16°; C2-N4-C5-O6 66°; N4-C5-O6-C7 178°; C5-O6-C7-O8 -7°; O6-C7-C9-C10 -17°,10.4

## CC(=O)NCOC(=O)/C=C\c1ccco1

conformer,shape,energy above the lowest (kJ/mol)
1,C1-C2-N4-C5 -172°; C2-N4-C5-O6 91°; N4-C5-O6-C7 69°; C5-O6-C7-O8 -1°; O6-C7-C9-C10 178°,0.0
2,C1-C2-N4-C5 -174°; C2-N4-C5-O6 76°; N4-C5-O6-C7 69°; C5-O6-C7-O8 2°; O6-C7-C9-C10 17°,3.5
3,C1-C2-N4-C5 -174°; C2-N4-C5-O6 78°; N4-C5-O6-C7 70°; C5-O6-C7-O8 3°; O6-C7-C9-C10 21°,3.6
4,C1-C2-N4-C5 -170°; C2-N4-C5-O6 84°; N4-C5-O6-C7 62°; C5-O6-C7-O8 8°; O6-C7-C9-C10 42°,5.6
5,C1-C2-N4-C5 15°; C2-N4-C5-O6 76°; N4-C5-O6-C7 -177°; C5-O6-C7-O8 0°; O6-C7-C9-C10 -178°,14.9

## CC(=O)O/C=C\C(=O)OCBr

conformer,shape,energy above the lowest (kJ/mol)
1,C1-C2-O4-C5 -179°; C2-O4-C5-C6 -179°; C5-C6-C7-O8 1°; C6-C7-O9-C10 177°; C7-O9-C10-Br11 -85°,0.0
2,C1-C2-O4-C5 180°; C2-O4-C5-C6 180°; C5-C6-C7-O8 1°; C6-C7-O9-C10 180°; C7-O9-C10-Br11 -180°,8.8
3,C1-C2-O4-C5 179°; C2-O4-C5-C6 178°; C5-C6-C7-O8 179°; C6-C7-O9-C10 -180°; C7-O9-C10-Br11 180°,9.6

18
CC(=O)O/C=C\C(=O)OCBr conformer 1, 0.0 kJ/mol
C 1.0585 -1.2318 -3.1395
C 1.1062 0.1302 -2.5311
O 1.5185 1.1337 -3.0344
O 0.5860 0.0827 -1.2562
C 0.5387 1.2530 -0.5723
C 0.0657 1.3284 0.6753
C -0.4479 0.1883 1.4410
O -0.5113 -0.9611 1.1020
O -0.8652 0.6257 2.6725
C -1.4355 -0.3542 3.4873
Br -3.3291 -0.5820 3.1011
H 1.5533 -1.9420 -2.4812
H 0.0204 -1.5437 -3.2354
H 1.5365 -1.2104 -4.1116
H 0.9054 2.1159 -1.1086
H 0.0500 2.2949 1.1522
H -1.3719 -0.0043 4.5077
H -0.9784 -1.3234 3.3312

18
CC(=O)O/C=C\C(=O)OCBr conformer 2, 8.8 kJ/mol
C 0.7402 2.7545 -2.1491
C 0.4298 2.6710 -0.6914
O 0.3610 3.5767 0.0868
O 0.2247 1.3550 -0.3401
C -0.0619 1.1092 0.9636
C -0.2873 -0.1250 1.4226
C -0.2591 -1.3422 0.6025
O -0.0264 -1.4359 -0.5750
O -0.5469 -2.4199 1.3816
C -0.5518 -3.6397 0.6665
Br -0.9747 -5.0304 1.9215
H 1.6370 2.1753 -2.3587
H 0.8833 3.7911 -2.4298
H -0.0742 2.3119 -2.7183
H -0.0941 1.9806 1.6007
H -0.5083 -0.2407 2.4713
H 0.4248 -3.8525 0.2474
H -1.3161 -3.6389 -0.1020

18
CC(=O)O/C=C\C(=O)OCBr conformer 3, 9.6 kJ/mol
C -0.3978 -2.0099 -2.1983
C -0.5340 -2.2154 -0.7259
O -0.8069 -3.2330 -0.1598
O -0.2978 -1.0263 -0.0722
C -0.4030 -1.0407 1.2818
C -0.1674 0.0332 2.0421
C 0.2412 1.3797 1.6233
O 0.4202 2.2915 2.3934
O 0.4047 1.5109 0.2873
C 0.8057 2.8104 -0.0996
Br 0.9958 2.7891 -2.0119
H -1.1624 -1.3116 -2.5336
H 0.5698 -1.5640 -2.4173
H -0.5079 -2.9604 -2.7065
H -0.6948 -1.9902 1.7065
H -0.2839 -0.0791 3.1081
H 0.0517 3.5465 0.1533
H 1.7667 3.0693 0.3293

## CC(=O)O/C=C\C(=O)OCC1CCC1

conformer,shape,energy above the lowest (kJ/mol)
1,C1-C2-O4-C5 180°; C2-O4-C5-C6 -180°; C5-C6-C7-O8 -1°; C6-C7-O9-C10 -179°; C7-O9-C10-C11 82°,0.0
2,C1-C2-O4-C5 -178°; C2-O4-C5-C6 -176°; C5-C6-C7-O8 -1°; C6-C7-O9-C10 -179°; C7-O9-C10-C11 179°,0.1
3,C1-C2-O4-C5 180°; C2-O4-C5-C6 178°; C5-C6-C7-O8 2°; C6-C7-O9-C10 -180°; C7-O9-C10-C11 95°,0.9
4,C1-C2-O4-C5 -179°; C2-O4-C5-C6 180°; C5-C6-C7-O8 -175°; C6-C7-O9-C10 -179°; C7-O9-C10-C11 180°,1.5
5,C1-C2-O4-C5 179°; C2-O4-C5-C6 177°; C5-C6-C7-O8 -1°; C6-C7-O9-C10 179°; C7-O9-C10-C11 -178°,1.5

## CC(=O)O/C=C/C(=O)OCCCO

conformer,shape,energy above the lowest (kJ/mol)
1,C1-C2-O4-C5 -178°; C2-O4-C5-C6 -178°; C5-C6-C7-O8 2°; C6-C7-O9-C10 -178°; C7-O9-C10-C11 -96°; hydrogen bond O13-H···O8 1.98 Å,0.0
2,C1-C2-O4-C5 180°; C2-O4-C5-C6 180°; C5-C6-C7-O8 -1°; C6-C7-O9-C10 179°; C7-O9-C10-C11 -178°,12.5
3,C1-C2-O4-C5 -178°; C2-O4-C5-C6 -178°; C5-C6-C7-O8 -177°; C6-C7-O9-C10 -176°; C7-O9-C10-C11 -98°; hydrogen bond O13-H···O8 1.95 Å,12.9
4,C1-C2-O4-C5 178°; C2-O4-C5-C6 178°; C5-C6-C7-O8 -1°; C6-C7-O9-C10 -179°; C7-O9-C10-C11 177°,15.9
5,C1-C2-O4-C5 179°; C2-O4-C5-C6 179°; C5-C6-C7-O8 -1°; C6-C7-O9-C10 180°; C7-O9-C10-C11 179°,17.7